# Calculated enthalpies of isomers (isolated molecules, 298.15 K)

## C11H23NO4Si (±1.1 kJ/mol)

isomer,enthalpy above the lowest of these (kJ/mol)
CO[C@@H]1C[C@H](O)CC[C@@H]([Si](C)(C)C[N+](=O)[O-])C1,0.0
CO[C@@H]1C[C@@H](O)CC[C@@H]([Si](C)(C)C[N+](=O)[O-])C1,2.7
CO[C@@H]1C[C@H](O)CC[C@H]([Si](C)(C)C[N+](=O)[O-])C1,0.7
CO[C@@H]1C[C@@H](O)CC[C@H]([Si](C)(C)C[N+](=O)[O-])C1,5.5

## C7H9NO (±0.8 kJ/mol)

isomer,enthalpy above the lowest of these (kJ/mol)
C=C/C(CC#CC)=N\O,1.1
C=C/C(CC#CC)=N/O,0.0

## C11H19F2N3OS (±1.2 kJ/mol)

isomer,enthalpy above the lowest of these (kJ/mol)
C[C@@H]1OCC[C@@]23CCN[C@@]2(C(F)F)S[C@H](NN)[C@H]13,223.3
C[C@@H]1OCC[C@@]23CCN[C@]2(C(F)F)S[C@H](NN)[C@@H]13,8.3
C[C@@H]1OCC[C@]23CCN[C@@]2(C(F)F)S[C@H](NN)[C@@H]13,0.0
C[C@@H]1OCC[C@@]23CCN[C@]2(C(F)F)S[C@H](NN)[C@H]13,52.4

## C15H12FNO (±1.2 kJ/mol)

isomer,enthalpy above the lowest of these (kJ/mol)
O=C(N/C=C\c1cccc(F)c1)c1ccccc1,0.0
O=C(N/C=C/c1cccc(F)c1)c1ccccc1,0.6

## C6H13NO2 (±1.7 kJ/mol)

isomer,enthalpy above the lowest of these (kJ/mol)
CC(=O)[C@@H](CO)CCN,65.9
CO[C@@H](CN)C[C@@H]1CO1,234.1
CC[C@@H](CO)NC(C)=O,9.4
CC(=O)NC[C@@H](C)CO,0.0

## C12H10N2S (±3 kJ/mol)

isomer,enthalpy above the lowest of these (kJ/mol)
N#C[C@@H](Cc1cccs1)c1ccncc1,24.1
NCC#Cc1cc2cccc(S)c2cn1,128.9
S=C(Cc1ccncc1)c1ccncc1,48.7
N#C[C@@H](Cc1ccncc1)c1cccs1,25.7
N#Cc1ccc(-c2ccc(CN)s2)cc1,0.0